## Conformers, computed (isolated molecules, atoms numbered as in the SMILES, hydrogens last, ±0.1 kcal/mol)

### COC(=O)[C@@H](C)CCOC(C)=O

conformer: shape | relative energy (kcal/mol)
1: C1-O2-C3-O4 1°; O2-C3-C5-C6 83°; C3-C5-C7-C8 62°; C5-C7-C8-O9 56°; C7-C8-O9-C10 81° | 0.00
2: C1-O2-C3-O4 -4°; O2-C3-C5-C6 80°; C3-C5-C7-C8 75°; C5-C7-C8-O9 -82°; C7-C8-O9-C10 92° | 0.04
3: C1-O2-C3-O4 -1°; O2-C3-C5-C6 114°; C3-C5-C7-C8 75°; C5-C7-C8-O9 -61°; C7-C8-O9-C10 174° | 0.39
4: C1-O2-C3-O4 1°; O2-C3-C5-C6 81°; C3-C5-C7-C8 63°; C5-C7-C8-O9 177°; C7-C8-O9-C10 -82° | 0.49
5: C1-O2-C3-O4 0°; O2-C3-C5-C6 -73°; C3-C5-C7-C8 55°; C5-C7-C8-O9 60°; C7-C8-O9-C10 -175° | 0.80

### COC(=O)[C@@H](C)CCS(C)(=O)=O

1: C1-O2-C3-O4 -6°; O2-C3-C5-C6 84°; C3-C5-C7-C8 87°; C5-C7-C8-S9 -63°; C7-C8-S9-C10 -60° | 0.00
2: C1-O2-C3-O4 -1°; O2-C3-C5-C6 73°; C3-C5-C7-C8 58°; C5-C7-C8-S9 64°; C7-C8-S9-C10 171° | 0.21
3: C1-O2-C3-O4 1°; O2-C3-C5-C6 74°; C3-C5-C7-C8 66°; C5-C7-C8-S9 -175°; C7-C8-S9-C10 71° | 0.41
4: C1-O2-C3-O4 6°; O2-C3-C5-C6 23°; C3-C5-C7-C8 -85°; C5-C7-C8-S9 64°; C7-C8-S9-C10 60° | 0.59
5: C1-O2-C3-O4 0°; O2-C3-C5-C6 54°; C3-C5-C7-C8 -70°; C5-C7-C8-S9 166°; C7-C8-S9-C10 -73° | 1.20

### COC(=O)CCC(C)C

1: C1-O2-C3-O4 1°; O2-C3-C5-C6 -158°; C3-C5-C6-C7 66°; C5-C6-C7-C8 -177° | 0.00
2: C1-O2-C3-O4 1°; O2-C3-C5-C6 66°; C3-C5-C6-C7 54°; C5-C6-C7-C8 58° | 0.19
3: C1-O2-C3-O4 0°; O2-C3-C5-C6 175°; C3-C5-C6-C7 -175°; C5-C6-C7-C8 -62° | 0.27
4: C1-O2-C3-O4 1°; O2-C3-C5-C6 87°; C3-C5-C6-C7 -176°; C5-C6-C7-C8 176° | 0.73
5: C1-O2-C3-O4 1°; O2-C3-C5-C6 77°; C3-C5-C6-C7 173°; C5-C6-C7-C8 62° | 0.73